# Computed isomers of C8H13NO2 (isolated molecules, 298.15 K, ±2 kJ/mol)

isomer,enthalpy above the lowest of these (kJ/mol)
C=C[C@H](C=O)N/C=C/COC,157
CC(=O)N[C@H]1O[C@@H]1C1CCC1,73
C=C(C)COC(=N)CC(C)=O,20
O=C1C[C@H](O)CCN1C1CC1,0